**Computed enthalpies of homolysis (gas phase, 298.15 K, ±2 kJ/mol)**

COc1ccc(C2CN2CCO)cc1:

bond: radicals formed, enthalpy of homolysis (kJ/mol)
C-O: [CH3] + [O]c1ccc(C2CN2CCO)cc1, 266.3
C-N: COc1ccc(C2C[N]2)cc1 + [CH2]CO, 346.0
C-C: [CH2]N1CC1c1ccc(OC)cc1 + [CH2]O, 354.6
C-H: COc1ccc(C2CN2C[CH]O)cc1 + [H], 396.1
C-H: COc1ccc(C2CN2[CH]CO)cc1 + [H], 401.9
C-O: [CH2]CN1CC1c1ccc(OC)cc1 + [OH], 403.4
C-H: [CH2]Oc1ccc(C2CN2CCO)cc1 + [H], 408.1
C-H: COc1ccc([C]2CN2CCO)cc1 + [H], 408.5
C-O: C[O] + OCCN1CC1c1cc[c]cc1, 426.1
C-H: COc1ccc(C2[CH]N2CCO)cc1 + [H], 443.1
O-H: COc1ccc(C2CN2CC[O])cc1 + [H], 447.7
C-C: COc1cc[c]cc1 + OCCN1[CH]C1, 465.6
C-H: COc1[c]cc(C2CN2CCO)cc1 + [H], 470.4
C-H: COc1c[c]c(C2CN2CCO)cc1 + [H], 474.2

COc1ccc(N2CC2)cc1:

C-O: [CH3] + [O]c1ccc(N2CC2)cc1, 251.7
C-N: COc1cc[c]cc1 + C1C[N]1, 395.4
C-H: [CH2]Oc1ccc(N2CC2)cc1 + [H], 406.4
C-O: C[O] + [c]1ccc(N2CC2)cc1, 423.7
C-H: COc1ccc(N2[CH]C2)cc1 + [H], 436.6
C-H: COc1[c]cc(N2CC2)cc1 + [H], 470.3
C-H: COc1c[c]c(N2CC2)cc1 + [H], 474.2